## Electron affinities of radicals (computed, isolated molecules, 298.15 K, machine-learned potential, ±0.4 kcal/mol)

radical: anion; electron affinity (kcal/mol)
CCC1CC(C[NH])CO1: CCC1CC(C[NH-])CO1; 22.4
CCN[CH]C(N)=O: CCN[CH-]C(N)=O; 23.4
CC[N]CC(N)=O: CC[N-]CC(N)=O; 31.6
C=CC(=C)[O]: C=CC(=C)[O-]; 46.0
CCNCC([NH])=O: CCNCC([NH-])=O; 68.4